# Computed conformers of CN[C@H]1C[C@H](C#CCl)[C@@H]2C[C@@H]21 (isolated molecules, atoms numbered as in the SMILES, hydrogens last, ±0.004 eV)

| conformer | shape | ΔE (eV) |
| --- | --- | --- |
| 1 | C1-N2-C3-C4 81° | 0.000 |
| 2 | C1-N2-C3-C4 173° | 0.017 |
| 3 | C1-N2-C3-C4 68° | 0.029 |
| 4 | C1-N2-C3-C4 -51° | 0.078 |
| 5 | C1-N2-C3-C4 -63° | 0.084 |